# Heats of reaction, computed (gas phase, 298.15 K, ±0.6 kcal/mol)

reaction: type; ΔH (kcal/mol)
CN(CCl)N1CCOCC1 + Cl ⇌ CN(C)N1CCOCC1 + ClCl: reverse of the chlorination of a saturated carbon; 34.1
CN(C)N1CCOCC1Cl + Cl ⇌ CN(C)N1CCOCC1 + ClCl: reverse of the chlorination of a saturated carbon; 29.4